## Conformers (computed, gas phase, atoms numbered as in the SMILES, hydrogens last, ±0.4 kJ/mol)

### OB(O)[P@@H]COC(F)(F)F

conformer  shape                                                                                                                     ΔE (kJ/mol)
1          H11-O1-B2-O3 170°; O1-B2-O3-H12 -4°; O1-B2-P4-C5 -2°; B2-P4-C5-O6 39°; P4-C5-O6-C7 175°; hydrogen bond O1-H···O6 1.97 Å   0.00
2          H11-O1-B2-O3 2°; O1-B2-O3-H12 -177°; O1-B2-P4-C5 49°; B2-P4-C5-O6 53°; P4-C5-O6-C7 -172°                                  2.47
3          H11-O1-B2-O3 172°; O1-B2-O3-H12 174°; O1-B2-P4-C5 -9°; B2-P4-C5-O6 43°; P4-C5-O6-C7 174°; hydrogen bond O1-H···O6 1.98 Å  7.58
4          H11-O1-B2-O3 -173°; O1-B2-O3-H12 3°; O1-B2-P4-C5 49°; B2-P4-C5-O6 -119°; P4-C5-O6-C7 92°                                  11.02

### OCCCP

conformer  shape                                                                    ΔE (kJ/mol)
1          H6-O1-C2-C3 -179°; O1-C2-C3-C4 62°; C2-C3-C4-P5 -180°; C3-C4-P5-H13 47°  0.00
2          H6-O1-C2-C3 -67°; O1-C2-C3-C4 -61°; C2-C3-C4-P5 179°; C3-C4-P5-H13 -47°  1.14
3          H6-O1-C2-C3 179°; O1-C2-C3-C4 56°; C2-C3-C4-P5 64°; C3-C4-P5-H13 40°     1.64
4          H6-O1-C2-C3 62°; O1-C2-C3-C4 178°; C2-C3-C4-P5 -180°; C3-C4-P5-H13 -47°  2.48
5          H6-O1-C2-C3 179°; O1-C2-C3-C4 -62°; C2-C3-C4-P5 177°; C3-C4-P5-H13 170°  2.71

### OCC[P@@H]B(O)O

conformer  shape                                                                                                                   ΔE (kJ/mol)
1          H8-O1-C2-C3 171°; O1-C2-C3-P4 -66°; C2-C3-P4-B5 92°; C3-P4-B5-O6 -41°; P4-B5-O6-H14 0°; hydrogen bond O6-H···O1 1.83 Å  0.00
2          H8-O1-C2-C3 179°; O1-C2-C3-P4 -179°; C2-C3-P4-B5 178°; C3-P4-B5-O6 150°; P4-B5-O6-H14 -4°                               15.05
3          H8-O1-C2-C3 -57°; O1-C2-C3-P4 64°; C2-C3-P4-B5 93°; C3-P4-B5-O6 153°; P4-B5-O6-H14 176°                                 24.43
4          H8-O1-C2-C3 -65°; O1-C2-C3-P4 -175°; C2-C3-P4-B5 87°; C3-P4-B5-O6 -15°; P4-B5-O6-H14 6°                                 24.90
5          H8-O1-C2-C3 179°; O1-C2-C3-P4 -178°; C2-C3-P4-B5 179°; C3-P4-B5-O6 147°; P4-B5-O6-H14 175°                              27.91

### OCC[P@@H]CCCl

conformer  shape                                                                                       ΔE (kJ/mol)
1          H8-O1-C2-C3 -56°; O1-C2-C3-P4 65°; C2-C3-P4-C5 88°; C3-P4-C5-C6 65°; P4-C5-C6-Cl7 -179°     0.00
2          H8-O1-C2-C3 -56°; O1-C2-C3-P4 64°; C2-C3-P4-C5 88°; C3-P4-C5-C6 176°; P4-C5-C6-Cl7 179°     1.37
3          H8-O1-C2-C3 -79°; O1-C2-C3-P4 61°; C2-C3-P4-C5 168°; C3-P4-C5-C6 53°; P4-C5-C6-Cl7 178°     1.74
4          H8-O1-C2-C3 -179°; O1-C2-C3-P4 -179°; C2-C3-P4-C5 177°; C3-P4-C5-C6 54°; P4-C5-C6-Cl7 177°  1.87
5          H8-O1-C2-C3 57°; O1-C2-C3-P4 -65°; C2-C3-P4-C5 176°; C3-P4-C5-C6 178°; P4-C5-C6-Cl7 -66°    2.12

### OCC[P@@H]CCl

conformer  shape                                                                     ΔE (kJ/mol)
1          H7-O1-C2-C3 -57°; O1-C2-C3-P4 -61°; C2-C3-P4-C5 77°; C3-P4-C5-Cl6 42°     0.00
2          H7-O1-C2-C3 176°; O1-C2-C3-P4 -60°; C2-C3-P4-C5 90°; C3-P4-C5-Cl6 53°     1.79
3          H7-O1-C2-C3 82°; O1-C2-C3-P4 -57°; C2-C3-P4-C5 -48°; C3-P4-C5-Cl6 69°     5.78
4          H7-O1-C2-C3 -173°; O1-C2-C3-P4 -55°; C2-C3-P4-C5 -38°; C3-P4-C5-Cl6 -68°  7.77
5          H7-O1-C2-C3 77°; O1-C2-C3-P4 -78°; C2-C3-P4-C5 79°; C3-P4-C5-Cl6 -95°     9.54

### OCC[P@@H]CF

conformer  shape                                                                    ΔE (kJ/mol)
1          H7-O1-C2-C3 80°; O1-C2-C3-P4 -56°; C2-C3-P4-C5 -41°; C3-P4-C5-F6 60°     0.00
2          H7-O1-C2-C3 -56°; O1-C2-C3-P4 64°; C2-C3-P4-C5 87°; C3-P4-C5-F6 49°      3.62
3          H7-O1-C2-C3 -178°; O1-C2-C3-P4 60°; C2-C3-P4-C5 179°; C3-P4-C5-F6 49°    4.95
4          H7-O1-C2-C3 63°; O1-C2-C3-P4 59°; C2-C3-P4-C5 -174°; C3-P4-C5-F6 50°     5.66
5          H7-O1-C2-C3 -63°; O1-C2-C3-P4 -175°; C2-C3-P4-C5 -170°; C3-P4-C5-F6 50°  6.24